Enthalpies of homolysis, computed (gas phase, 298.15 K, ±0.6 kcal/mol):

**OCCOc1cccc(-c2ccccc2)c1**

bond: radicals formed | enthalpy of homolysis (kcal/mol)
- C-O: hydroxyl radical ([OH]) + [CH2]COc1cccc(-c2ccccc2)c1 | 96.0
- C-C: [CH2]O + [CH2]Oc1cccc(-c2ccccc2)c1 | 86.2
- C-O: [CH2]CO + [O]c1cccc(-c2ccccc2)c1 | 68.8
- C-O: [O]CCO + [c]1cccc(-c2ccccc2)c1 | 102.2
- C-C: OCCOc1c[c]ccc1 + phenyl radical ([c]1ccccc1) | 117.9
- O-H: [O]CCOc1cccc(-c2ccccc2)c1 + hydrogen atom ([H]) | 107.0
- C-H: O[CH]COc1cccc(-c2ccccc2)c1 + hydrogen atom ([H]) | 95.7
- C-H: OC[CH]Oc1cccc(-c2ccccc2)c1 + hydrogen atom ([H]) | 97.1
- C-H: OCCOc1[c]ccc(-c2ccccc2)c1 + hydrogen atom ([H]) | 113.1
- C-H: OCCOc1c[c]cc(-c2ccccc2)c1 + hydrogen atom ([H]) | 112.6
- C-H: OCCOc1cc[c]c(-c2ccccc2)c1 + hydrogen atom ([H]) | 113.6
- C-H: OCCOc1cccc(-c2[c]cccc2)c1 + hydrogen atom ([H]) | 112.6
- C-H: OCCOc1cccc(-c2c[c]ccc2)c1 + hydrogen atom ([H]) | 112.6
- C-H: OCCOc1cccc(-c2cc[c]cc2)c1 + hydrogen atom ([H]) | 113.0
- C-H: OCCOc1[c]c(-c2ccccc2)ccc1 + hydrogen atom ([H]) | 112.6

**OCCOc1cccc(C2CC2)c1**

- C-O: hydroxyl radical ([OH]) + [CH2]COc1cccc(C2CC2)c1 | 96.0
- C-C: [CH2]O + [CH2]Oc1cccc(C2CC2)c1 | 86.0
- C-O: [CH2]CO + [O]c1cccc(C2CC2)c1 | 68.2
- C-O: [O]CCO + [c]1cccc(C2CC2)c1 | 102.1
- C-C: OCCOc1c[c]ccc1 + [CH]1CC1 | 112.5
- O-H: [O]CCOc1cccc(C2CC2)c1 + hydrogen atom ([H]) | 107.4
- C-H: O[CH]COc1cccc(C2CC2)c1 + hydrogen atom ([H]) | 95.6
- C-H: OC[CH]Oc1cccc(C2CC2)c1 + hydrogen atom ([H]) | 97.1
- C-H: OCCOc1[c]ccc(C2CC2)c1 + hydrogen atom ([H]) | 113.1
- C-H: OCCOc1c[c]cc(C2CC2)c1 + hydrogen atom ([H]) | 112.3
- C-H: OCCOc1cc[c]c(C2CC2)c1 + hydrogen atom ([H]) | 113.1
- C-H: OCCOc1cccc([C]2CC2)c1 + hydrogen atom ([H]) | 97.5
- C-H: OCCOc1cccc(C2[CH]C2)c1 + hydrogen atom ([H]) | 108.2
- C-H: OCCOc1[c]c(C2CC2)ccc1 + hydrogen atom ([H]) | 112.9

**OCCOc1cccc(CO)c1**

- C-O: hydroxyl radical ([OH]) + [CH2]COc1cccc(CO)c1 | 96.0
- C-C: [CH2]O + [CH2]Oc1cccc(CO)c1 | 86.4
- C-O: [CH2]CO + [O]c1cccc(CO)c1 | 68.7
- C-O: [O]CCO + OCc1c[c]ccc1 | 102.4
- C-C: OCCOc1c[c]ccc1 + [CH2]O | 99.3
- C-O: [CH2]c1cccc(OCCO)c1 + hydroxyl radical ([OH]) | 82.1
- O-H: [O]CCOc1cccc(CO)c1 + hydrogen atom ([H]) | 107.1
- C-H: O[CH]COc1cccc(CO)c1 + hydrogen atom ([H]) | 95.7
- C-H: OC[CH]Oc1cccc(CO)c1 + hydrogen atom ([H]) | 97.6
- C-H: OCCOc1[c]ccc(CO)c1 + hydrogen atom ([H]) | 113.3
- C-H: OCCOc1c[c]cc(CO)c1 + hydrogen atom ([H]) | 112.7
- C-H: OCCOc1cc[c]c(CO)c1 + hydrogen atom ([H]) | 113.8
- C-H: O[CH]c1cccc(OCCO)c1 + hydrogen atom ([H]) | 83.7
- O-H: [O]Cc1cccc(OCCO)c1 + hydrogen atom ([H]) | 105.0
- C-H: OCCOc1[c]c(CO)ccc1 + hydrogen atom ([H]) | 113.6

**OCCOc1cccc(Cl)c1**

- C-O: hydroxyl radical ([OH]) + [CH2]COc1cccc(Cl)c1 | 95.9
- C-C: [CH2]O + [CH2]Oc1cccc(Cl)c1 | 86.4
- C-O: [CH2]CO + [O]c1cccc(Cl)c1 | 69.5
- C-O: [O]CCO + Clc1c[c]ccc1 | 102.2
- C-Cl: OCCOc1c[c]ccc1 + chlorine atom ([Cl]) | 96.7
- O-H: [O]CCOc1cccc(Cl)c1 + hydrogen atom ([H]) | 107.1
- C-H: O[CH]COc1cccc(Cl)c1 + hydrogen atom ([H]) | 95.8
- C-H: OC[CH]Oc1cccc(Cl)c1 + hydrogen atom ([H]) | 97.6
- C-H: OCCOc1[c]ccc(Cl)c1 + hydrogen atom ([H]) | 113.5
- C-H: OCCOc1c[c]cc(Cl)c1 + hydrogen atom ([H]) | 112.9
- C-H: OCCOc1cc[c]c(Cl)c1 + hydrogen atom ([H]) | 115.5
- C-H: OCCOc1[c]c(Cl)ccc1 + hydrogen atom ([H]) | 114.5